Conformers of C=C[C@@H](O/C=C/C#CC)c1ccccc1 (computed, gas phase, atoms numbered as in the SMILES, hydrogens last, machine-learned potential, ±0.004 eV):

| conformer | shape | energy above the lowest (eV) |
| --- | --- | --- |
| 1 | C1-C2-C3-O4 124°; C2-C3-O4-C5 -165°; C3-O4-C5-C6 -3°; C2-C3-C10-C11 92° | 0.000 |
| 2 | C1-C2-C3-O4 -133°; C2-C3-O4-C5 -169°; C3-O4-C5-C6 -179°; C2-C3-C10-C11 99° | 0.030 |
| 3 | C1-C2-C3-O4 -5°; C2-C3-O4-C5 -81°; C3-O4-C5-C6 7°; C2-C3-C10-C11 112° | 0.035 |
| 4 | C1-C2-C3-O4 -1°; C2-C3-O4-C5 -173°; C3-O4-C5-C6 176°; C2-C3-C10-C11 108° | 0.037 |
| 5 | C1-C2-C3-O4 123°; C2-C3-O4-C5 -173°; C3-O4-C5-C6 -174°; C2-C3-C10-C11 -83° | 0.043 |